## Enthalpies of isomers, computed (gas phase, 298.15 K)

### C7H11N (±0.18 kcal/mol)

| isomer | ΔH relative to the lowest isomer listed (kcal/mol) |
| --- | --- |
| C=CC/N=C\C1CC1 | 2.8 |
| C=CC/N=C/C1CC1 | 0.0 |

### C10H13NO4S2 (±0.7 kcal/mol)

| isomer | ΔH relative to the lowest isomer listed (kcal/mol) |
| --- | --- |
| C=CCNS(=O)(=O)c1cccc(S(C)(=O)=O)c1 | 45.3 |
| C=Cc1c(N)cccc1S(=O)(=O)CS(C)(=O)=O | 43.4 |
| C=Cc1cccc(S(=O)(=O)NCS(C)(=O)=O)c1 | 40.4 |
| COC(=O)CNS(=O)(=O)c1cccc(SC)c1 | 18.3 |
| CSCNS(=O)(=O)c1cccc(OC(C)=O)c1 | 17.9 |
| CSc1cccc(S(=O)(=O)NCOC(C)=O)c1 | 10.0 |
| O=C(O)[C@H]1CCC[C@@H](S(=O)(=O)c2ccns2)C1 | 9.9 |
| CSc1c(C)cc(S(=O)(=O)NC(=O)O)cc1C | 0.0 |

### C5H12NO2PS (±0.2 kcal/mol)

| isomer | ΔH relative to the lowest isomer listed (kcal/mol) |
| --- | --- |
| CP(C)/C(C[S@](C)=O)=N/O | 0.2 |
| CP(C)/C(C[S@](C)=O)=N\O | 0.0 |

### C8H13NO2S (±0.2 kcal/mol)

| isomer | ΔH relative to the lowest isomer listed (kcal/mol) |
| --- | --- |
| CO[C@H]1C[C@@H]2S[C@H](C(N)=O)C[C@@H]12 | 20.5 |
| CO[C@H]1C[C@H]2S[C@@H](C(N)=O)C[C@H]21 | 1.8 |
| CO[C@H]1C[C@H]2S[C@H](C(N)=O)C[C@H]21 | 0.6 |
| CO[C@H]1C[C@@H]2S[C@H](C(N)=O)C[C@H]12 | 0.0 |

### C7H9F3O2 (±0.2 kcal/mol)

| isomer | ΔH relative to the lowest isomer listed (kcal/mol) |
| --- | --- |
| C=C(C)/C=C(/O)COC(F)(F)F | 2.1 |
| C=C(C)/C=C(\O)COC(F)(F)F | 0.0 |

### C10H15NO (±0.5 kcal/mol)

| isomer | ΔH relative to the lowest isomer listed (kcal/mol) |
| --- | --- |
| C=C[C@H](COC)C[C@H](C#N)C=C | 51.6 |
| C=C[C@H](CC#N)C[C@@H](C=C)OC | 49.1 |
| C=C[C@H](CC)OC/C=C/CC#N | 47.8 |
| C=C[C@H](OC/C=C/C#N)C(C)C | 45.1 |
| C=C[C@@H](CC#N)C[C@H](C=C)CO | 41.5 |
| NC(=O)[C@H]1C[C@@H]1/C=C/C1CCC1 | 38.4 |
| CC(C)(C)[C@H]1N[C@@H]1c1ccco1 | 38.3 |
| C=CC(C=C)C[C@H](C=C)C(N)=O | 33.6 |
| C#C[C@H]1CCC[C@@H](NC(C)=O)C1 | 25.8 |
| C#C[C@H]1CCCC[C@H]1NC(C)=O | 24.8 |
| CC[C@H]1CC[C@@H](C#N)[C@H](C=O)C1 | 7.8 |
| CC(=O)[C@H]1CC[C@H](C#N)[C@@H](C)C1 | 0.0 |

### C2H5NO5Si (±0.4 kcal/mol)

| isomer | ΔH relative to the lowest isomer listed (kcal/mol) |
| --- | --- |
| O=C(C[SiH3])OO[N+](=O)[O-] | 122.9 |
| O=C(O)CO[SiH2][N+](=O)[O-] | 0.0 |

### C9H10O (±0.2 kcal/mol)

| isomer | ΔH relative to the lowest isomer listed (kcal/mol) |
| --- | --- |
| CC#C/C=C/C=C\C(C)=O | 2.3 |
| CC#C/C=C\C=C/C(C)=O | 2.2 |
| CC#C/C=C/C=C/C(C)=O | 0.4 |
| CC#C/C=C\C=C\C(C)=O | 0.0 |